**Conformers of C#Cc1ccc([C@H](C)c2cccc(F)c2)cc1COC, computed (isolated molecules, atoms numbered as in the SMILES, hydrogens last, from a machine-learned potential, ±0.4 kJ/mol)**

conformer,shape,energy above the lowest (kJ/mol)
1,C5-C6-C7-C8 -163°; C6-C7-C9-C10 -128°; C16-C17-C18-O19 0°; C17-C18-O19-C20 179°,0.00
2,C5-C6-C7-C8 -106°; C6-C7-C9-C10 -70°; C16-C17-C18-O19 1°; C17-C18-O19-C20 180°,0.31
3,C5-C6-C7-C8 12°; C6-C7-C9-C10 49°; C16-C17-C18-O19 2°; C17-C18-O19-C20 -179°,0.77
4,C5-C6-C7-C8 -167°; C6-C7-C9-C10 55°; C16-C17-C18-O19 28°; C17-C18-O19-C20 74°,1.92
5,C5-C6-C7-C8 -106°; C6-C7-C9-C10 -66°; C16-C17-C18-O19 -22°; C17-C18-O19-C20 -76°,2.05